Calculated geometry (gas phase, Å, at the energy minimum):

C[Si](C)(C)[C@H](c1ncc2cnccc2n1)c1nncs1, C13H15N5SSi

Rotational constants (GHz): 0.480, 0.212, 0.173

35
C[Si](C)(C)[C@H](c1ncc2cnccc2n1)c1nncs1 C13H15N5SSi
C 2.377 0.571 1.384
Si 0.726 1.436 1.461
C 0.467 2.255 3.109
C 0.561 2.642 0.052
C -0.656 0.098 1.272
C -0.225 -0.910 0.269
N 0.436 -1.994 0.790
C 0.870 -2.880 -0.069
C 0.680 -2.747 -1.463
C 1.132 -3.675 -2.428
N 0.953 -3.521 -3.719
C 0.292 -2.401 -4.123
C -0.193 -1.433 -3.281
C 0.001 -1.596 -1.894
N -0.447 -0.669 -1.004
C -1.957 0.780 1.022
N -2.640 1.284 2.015
N -3.787 1.918 1.615
C -3.930 1.879 0.325
S -2.682 1.064 -0.524
H 3.178 1.280 1.602
H 2.433 -0.241 2.110
H 2.564 0.151 0.395
H -0.564 2.591 3.213
H 0.677 1.561 3.924
H 1.128 3.116 3.220
H -0.348 3.238 0.138
H 1.412 3.326 0.046
H 0.536 2.123 -0.907
H -0.717 -0.387 2.246
H 1.392 -3.744 0.330
H 1.658 -4.567 -2.105
H 0.162 -2.307 -5.193
H -0.711 -0.562 -3.654
H -4.778 2.320 -0.175

C[Si](C)(C)[C@]1(B(O)O)CCC[C@@H](F)C1, C9H20BFO2Si

Rotational constants (GHz): 0.726, 0.493, 0.444

34
C[Si](C)(C)[C@]1(B(O)O)CCC[C@@H](F)C1 C9H20BFO2Si
C 1.234 -2.474 0.756
Si 0.009 -1.387 -0.155
C -0.031 -1.857 -1.961
C -1.670 -1.767 0.591
C 0.596 0.426 0.012
B 2.166 0.311 -0.127
O 2.700 0.052 -1.357
O 3.047 0.449 0.911
C 0.217 1.068 1.366
C -1.247 1.493 1.471
C -1.664 2.368 0.293
C -1.373 1.661 -1.009
F -1.742 2.493 -2.068
C 0.094 1.327 -1.144
H 0.894 -3.511 0.741
H 1.333 -2.179 1.803
H 2.228 -2.443 0.308
H -0.824 -1.333 -2.496
H -0.213 -2.927 -2.067
H 0.917 -1.621 -2.445
H -2.484 -1.204 0.136
H -1.694 -1.594 1.667
H -1.873 -2.828 0.428
H 3.658 0.008 -1.324
H 2.622 0.642 1.746
H 0.830 1.967 1.517
H 0.451 0.389 2.193
H -1.890 0.614 1.509
H -1.403 2.036 2.404
H -2.723 2.619 0.351
H -1.100 3.305 0.299
H -1.986 0.759 -1.100
H 0.638 2.278 -1.140
H 0.282 0.862 -2.110

C[Si](C)(C)C1(B(O)O)CCCC1, C8H19BO2Si

Rotational constants (GHz): 0.867, 0.784, 0.601

31
C[Si](C)(C)C1(B(O)O)CCCC1 C8H19BO2Si
C 1.368 -2.051 1.105
Si -0.159 -1.011 0.839
C -1.613 -2.121 0.436
C -0.553 -0.068 2.409
C 0.133 0.216 -0.571
B 0.310 -0.612 -1.889
O -0.729 -0.975 -2.709
O 1.551 -1.056 -2.253
C 1.384 1.089 -0.240
C 0.960 2.514 -0.593
C -0.495 2.558 -0.141
C -1.062 1.227 -0.644
H 1.224 -2.746 1.934
H 1.609 -2.628 0.212
H 2.234 -1.429 1.336
H -1.418 -2.730 -0.448
H -1.820 -2.797 1.267
H -2.521 -1.543 0.252
H -0.740 -0.772 3.222
H -1.444 0.552 2.299
H 0.270 0.578 2.716
H -1.576 -0.642 -2.412
H 1.509 -1.574 -3.060
H 2.264 0.754 -0.784
H 1.632 1.053 0.825
H 1.015 2.659 -1.675
H 1.582 3.273 -0.120
H -1.046 3.417 -0.521
H -0.533 2.590 0.950
H -1.402 1.358 -1.676
H -1.935 0.917 -0.065

C[Si](C)(C)[C@@]1(B(O)OCN)NC[C@@H](Cl)CN1, C8H21BClN3O2Si

Rotational constants (GHz): 0.586, 0.327, 0.261

37
C[Si](C)(C)[C@@]1(B(O)OCN)NC[C@@H](Cl)CN1 C8H21BClN3O2Si
C -1.123 2.607 1.447
Si -0.800 1.578 -0.086
C 0.405 2.438 -1.211
C -2.417 1.251 -0.960
C -0.048 -0.086 0.496
B 0.360 -0.856 -0.830
O -0.583 -1.643 -1.439
O 1.583 -0.706 -1.392
C 1.796 -1.277 -2.680
N 0.988 -0.616 -3.672
N 1.099 0.245 1.346
C 1.668 -0.929 1.983
C 0.626 -1.753 2.732
Cl 0.037 -0.816 4.155
C -0.553 -2.068 1.821
N -1.109 -0.895 1.153
H -0.198 2.915 1.935
H -1.735 2.083 2.183
H -1.659 3.517 1.167
H 1.376 2.528 -0.725
H 0.049 3.438 -1.467
H 0.546 1.873 -2.134
H -2.884 2.193 -1.254
H -2.263 0.660 -1.864
H -3.116 0.714 -0.319
H -1.359 -1.656 -0.862
H 2.845 -1.116 -2.909
H 1.599 -2.349 -2.611
H 0.102 -1.082 -3.796
H 1.463 -0.556 -4.559
H 0.814 0.892 2.074
H 2.101 -1.564 1.204
H 2.469 -0.629 2.657
H 1.057 -2.665 3.141
H -1.341 -2.574 2.378
H -0.190 -2.758 1.053
H -1.600 -0.339 1.846